Electron affinities of radicals, computed (isolated molecules, 298.15 K, ±0.02 eV)

{"radical": "[C]#CC1CSC2CCCCC12", "anion": "[C-]#CC1CSC2CCCCC12", "electron_affinity_ev": 3.199}
{"radical": "C=C[CH]C(=O)COC(C)=O", "anion": "C=C[CH-]C(=O)COC(C)=O", "electron_affinity_ev": 2.092}
{"radical": "C=CCC(=O)[CH]OC(C)=O", "anion": "C=CCC(=O)[CH-]OC(C)=O", "electron_affinity_ev": 2.054}
{"radical": "[CH2]C(=O)OCC(=O)CC=C", "anion": "C=CCC(=O)COC([CH2-])=O", "electron_affinity_ev": 2.246}
{"radical": "[O]c1ncc(-c2ccccc2)cn1", "anion": "[O-]c1ncc(-c2ccccc2)cn1", "electron_affinity_ev": 3.257}
{"radical": "[CH2]C(=O)OCNC(=O)C(N)C(C)C", "anion": "[CH2-]C(=O)OCNC(=O)C(N)C(C)C", "electron_affinity_ev": 2.220}
{"radical": "CC(=O)OC[N]C(=O)C(N)C(C)C", "anion": "CC(=O)OC[N-]C(=O)C(N)C(C)C", "electron_affinity_ev": 3.235}
{"radical": "CC(=O)OCNC(=O)[C](N)C(C)C", "anion": "CC(=O)OCNC(=O)[C-](N)C(C)C", "electron_affinity_ev": 1.279}
{"radical": "[CH2]C(=O)NCC(=O)C=CCl", "anion": "[CH2-]C(=O)NCC(=O)C=CCl", "electron_affinity_ev": 2.068}
{"radical": "CC(=O)[N]CC(=O)C=CCl", "anion": "CC(=O)[N-]CC(=O)C=CCl", "electron_affinity_ev": 3.375}
{"radical": "CC(=O)N[CH]C(=O)C=CCl", "anion": "CC(=O)N[CH-]C(=O)C=CCl", "electron_affinity_ev": 2.260}
{"radical": "[CH2]S(=O)(=O)c1ccc(C=O)[nH]1", "anion": "[CH2-]S(=O)(=O)c1ccc(C=O)[nH]1", "electron_affinity_ev": 2.768}
{"radical": "CS(=O)(=O)C1=CC=C(C=O)[N]1", "anion": "CS(=O)(=O)c1ccc(C=O)[n-]1", "electron_affinity_ev": 3.811}
{"radical": "[CH2]S(=O)(=O)CC(=O)OCC(N)=O", "anion": "[CH2-]S(=O)(=O)CC(=O)OCC(N)=O", "electron_affinity_ev": 2.972}
{"radical": "CS(=O)(=O)[CH]C(=O)OCC(N)=O", "anion": "CS(=O)(=O)[CH-]C(=O)OCC(N)=O", "electron_affinity_ev": 3.692}
{"radical": "CS(=O)(=O)CC(=O)O[CH]C(N)=O", "anion": "CS(=O)(=O)CC(=O)O[CH-]C(N)=O", "electron_affinity_ev": 2.174}
{"radical": "CS(=O)(=O)CC(=O)OCC([NH])=O", "anion": "CS(=O)(=O)CC(=O)OCC([NH-])=O", "electron_affinity_ev": 3.682}
{"radical": "[O]C1CCC(Cl)CC1", "anion": "[O-]C1CCC(Cl)CC1", "electron_affinity_ev": 2.252}
{"radical": "CC(C)(C)C1CCC[C](C(=O)O)C1", "anion": "CC(C)(C)C1CCC[C-](C(=O)O)C1", "electron_affinity_ev": 1.587}
{"radical": "CC(C)(C)C1CCCC(C([O])=O)C1", "anion": "CC(C)(C)C1CCCC(C(=O)[O-])C1", "electron_affinity_ev": 3.450}